# Conformers of COCN[C@H]1CC[C@H](B(O)O)[C@H](C)[C@H]1N(C)c1ncc[nH]1, computed (gas phase, atoms numbered as in the SMILES, hydrogens last, from a machine-learned potential, ±0.004 eV)

| conformer | shape | energy above the lowest (eV) |
| --- | --- | --- |
| 1 | C1-O2-C3-N4 177°; O2-C3-N4-C5 -55°; C3-N4-C5-C6 176°; C7-C8-B9-O10 165°; C8-B9-O10-H34 -5°; N4 on C5 equatorial; B9 on C8 equatorial; C13 on C12 axial; N15 on C14 axial; hydrogen bond N21-H···N4 2.16 Å | 0.000 |
| 2 | C1-O2-C3-N4 66°; O2-C3-N4-C5 79°; C3-N4-C5-C6 74°; C7-C8-B9-O10 173°; C8-B9-O10-H34 -2°; N4 on C5 equatorial; B9 on C8 equatorial; C13 on C12 axial; N15 on C14 axial | 0.067 |
| 3 | C1-O2-C3-N4 175°; O2-C3-N4-C5 -95°; C3-N4-C5-C6 59°; C7-C8-B9-O10 125°; C8-B9-O10-H34 180°; hydrogen bond N21-H···N4 2.05 Å | 0.258 |
| 4 | C1-O2-C3-N4 -73°; O2-C3-N4-C5 175°; C3-N4-C5-C6 163°; C7-C8-B9-O10 -57°; C8-B9-O10-H34 178°; hydrogen bond N4-H···N18 2.23 Å | 0.354 |